# Acidities of COC(=O)c1cncc(C(C)=O)c1, computed (gas phase, 298.15 K, from a machine-learned potential, ±2 kJ/mol)

ion formed: atom | deprotonation enthalpy (kJ/mol)
- [CH2-]C(=O)c1cncc(C(=O)OC)c1: C | 1480